# Enthalpies of homolysis (computed, gas phase, 298.15 K, ±0.5 kcal/mol)

## C#CCCPc1ccc(C#N)cc1

bond: radicals formed, enthalpy of homolysis (kcal/mol)
C-P: C#CC[CH2] + N#Cc1ccc([PH])cc1, 69.5
C-C: C#C[CH2] + [CH2]Pc1ccc(C#N)cc1, 75.7
P-H: C#CCC[P]c1ccc(C#N)cc1 + [H], 78.7
C-P: C#CCC[PH] + N#Cc1cc[c]cc1, 86.4
C-H: C#C[CH]CPc1ccc(C#N)cc1 + [H], 87.9
C-H: C#CC[CH]Pc1ccc(C#N)cc1 + [H], 97.6
C-H: C#CCCPc1[c]cc(C#N)cc1 + [H], 112.8
C-H: C#CCCPc1c[c]c(C#N)cc1 + [H], 114.2
C-C: [C]#C + [CH2]CPc1ccc(C#N)cc1, 123.8
C-H: [C]#CCCPc1ccc(C#N)cc1 + [H], 133.3
C-C: C#CCCPc1cc[c]cc1 + [C]#N, 133.6

## C=CC1CCC(=O)C(CO)C1

C-C: C=CC1C[CH]C(=O)CC1 + [CH2]O, 80.5
C-H: C=C[C]1CCC(=O)C(CO)C1 + [H], 84.1
C-H: C=CC1CCC(=O)[C](CO)C1 + [H], 89.9
C-H: C=CC1C[CH]C(=O)C(CO)C1 + [H], 92.4
C-H: C=CC1CCC(=O)C([CH]O)C1 + [H], 95.6
C-O: [CH2]C1CC(C=C)CCC1=O + [OH], 98.0
C-H: C=CC1[CH]CC(=O)C(CO)C1 + [H], 99.6
C-H: C=CC1[CH]C(CO)C(=O)CC1 + [H], 99.6
C-C: [CH]=C + O=C1CC[CH]CC1CO, 100.0
O-H: C=CC1CCC(=O)C(C[O])C1 + [H], 107.2
C-H: C=[C]C1CCC(=O)C(CO)C1 + [H], 108.3
C-H: [CH]=CC1CCC(=O)C(CO)C1 + [H], 111.3